# Reaction enthalpies from bond strengths, computed (isolated molecules, 298.15 K, bond dissociation enthalpies in kcal/mol, from a machine-learned potential, ±0.5 kcal/mol)

CP(C)C(Cl)CO + chlorine, ClCl -> CP(C)C(Cl)C(O)Cl + hydrogen chloride, Cl
Broken: C-H in CP(C)C(Cl)CO 93.0, Cl-Cl in chlorine, ClCl 57.8
Formed: C-Cl in CP(C)C(Cl)C(O)Cl 79.8, H-Cl in hydrogen chloride, Cl 103.0
ΔH = 150.8 - 182.8 = -32.0 kcal/mol